## Tautomers (calculated, isolated molecules, 298.15 K, machine-learned potential, ±1.9 kJ/mol)

{"tautomer_a": "CN(CF)C(O)=CC(=O)O", "tautomer_b": "CN(CF)C(=O)CC(=O)O", "delta_h_a_to_b_kj_per_mol": -18.5, "delta_g_a_to_b_kj_per_mol": -23.2}
{"tautomer_a": "CN(CF)C(=O)C=C(O)O", "tautomer_b": "CN(CF)C(=O)CC(=O)O", "delta_h_a_to_b_kj_per_mol": -31.1, "delta_g_a_to_b_kj_per_mol": -32.8}